**Electron affinities of radicals (calculated, isolated molecules, 298.15 K, machine-learned potential, ±2 kJ/mol)**

radical: anion; electron affinity (kJ/mol)
- C=C[CH]C(=O)NCOC: C=C[CH-]C(=O)NCOC; 159.1
- C=CCC(=O)[N]COC: C=CCC(=O)[N-]COC; 288.8
- C=C[CH]C(=O)NCOC(C)=O: C=C[CH-]C(=O)NCOC(C)=O; 181.8
- C=CCC(=O)[N]COC(C)=O: C=CCC(=O)[N-]COC(C)=O; 308.9
- [CH2]C(=O)OCNC(=O)CC=C: C=CCC(=O)NCOC([CH2-])=O; 216.0
- C=C[CH]C(=O)NCOc1ccccc1: C=C[CH-]C(=O)NCOc1ccccc1; 185.2
- C=CCC(=O)[N]COc1ccccc1: C=CCC(=O)[N-]COc1ccccc1; 318.3